Calculated conformers (isolated molecules, atoms numbered as in the SMILES, hydrogens last, ±0.004 eV):

N#CC/C=C/c1ccc(C#N)cc1:

conformer: shape, relative energy (eV)
1: C2-C3-C4-C5 -1°; C4-C5-C6-C7 12°, 0.000
2: C2-C3-C4-C5 -124°; C4-C5-C6-C7 -168°, 0.043

N#CC/C=C/c1ccc(C(F)(F)F)cc1:

1: C2-C3-C4-C5 -1°; C4-C5-C6-C7 -164°; C8-C9-C10-F11 159°, 0.000
2: C2-C3-C4-C5 -123°; C4-C5-C6-C7 162°; C8-C9-C10-F11 -159°, 0.038

N#CC/C=C\c1ccc(C(F)(F)F)cc1:

1: C2-C3-C4-C5 -103°; C4-C5-C6-C7 44°; C8-C9-C10-F11 162°, 0.000
2: C2-C3-C4-C5 -45°; C4-C5-C6-C7 143°; C8-C9-C10-F11 -48°, 0.103

N#CC/C=C/c1ccc([N+](=O)[O-])cc1:

1: C2-C3-C4-C5 0°; C4-C5-C6-C7 -167°; C8-C9-N10-O11 -179°, 0.000
2: C2-C3-C4-C5 -122°; C4-C5-C6-C7 -19°; C8-C9-N10-O11 0°, 0.043